Enthalpies of isomers (computed, isolated molecules, 298.15 K):

C8H13N5S2 (±1 kJ/mol)

isomer: enthalpy above the lowest of these (kJ/mol)
- c1snnc1CS[C@]12CCN[C@H]1NCN2: 0.0
- c1snnc1CS[C@]12CCN[C@@H]1NCN2: 70.9

C8H11N7O3S (±3 kJ/mol)

- CO[C@](C)(CNC(=O)c1nnsn1)Oc1ncn[nH]1: 0.0
- NC[C@](O)(Cc1nnc2nnsc2n1)OC/C=N\O: 261.2
- O=CN1C[C@H](NC(=O)Nc2nncs2)CN1/C=N\O: 122.0

C15H24N4O2S2 (±1.4 kJ/mol)

- CS(=O)(=O)[C@H](N[C@H]1CN[C@@H]2SCCCC[C@H]2C1)c1cccnn1: 3.2
- CS(=O)(=O)[C@H](N[C@H]1CN[C@H]2SCCCC[C@H]2C1)c1cccnn1: 11.6
- CS(=O)(=O)[C@H](N[C@H]1CN[C@H]2SCCCC[C@@H]2C1)c1cccnn1: 0.0
- CS(=O)(=O)[C@H](N[C@H]1CN[C@@H]2SCCCC[C@@H]2C1)c1cccnn1: 3.7

C20H26O3 (±4 kJ/mol)

- O=C(OCCOC1Cc2ccccc2C1)[C@H]1CC[C@@H]2CCC[C@@H]21: 0.0
- C=C[C@H]1C[C@@H](C(=O)Cc2ccccc2)C[C@H](C(=O)O)C[C@H]1CC: 25.9

C7H9BrO3 (±0.9 kJ/mol)

- C=C[C@H](Br)O/C=C/CC(=O)O: 1.5
- C=C[C@H](Br)O/C=C\CC(=O)O: 0.0

C6H10ClNO (±1.7 kJ/mol)

- C=C[C@H](N)O/C=C/CCl: 86.9
- CC(=O)CC/N=C/CCl: 0.0